Bond dissociation enthalpies, computed (gas phase, 298.15 K, ±2 kJ/mol):

C=CCC=NCC1CC1

bond	radicals formed	bond dissociation enthalpy (kJ/mol)
C-C	[CH]=C + [CH2]C=NCC1CC1	373.8
C-C	[CH2]C=C + [CH]=NCC1CC1	314.7
C-N	C=CCC=[N] + [CH2]C1CC1	304.1
C-C	[CH2]N=CCC=C + [CH]1CC1	365.6
C-H	[CH]=CCC=NCC1CC1 + [H]	465.3
C-H	C=[C]CC=NCC1CC1 + [H]	452.4
C-H	C=C[CH]C=NCC1CC1 + [H]	324.7
C-H	C=CC[C]=NCC1CC1 + [H]	407.8
C-H	C=CCC=N[CH]C1CC1 + [H]	349.9
C-H	C=CCC=NC[C]1CC1 + [H]	448.7
C-H	C=CCC=NCC1[CH]C1 + [H]	455.6

CC(CBr)CCN

bond	radicals formed	bond dissociation enthalpy (kJ/mol)
C-C	[CH3] + NCC[CH]CBr	359.3
C-C	C[CH]CCN + [CH2]Br	373.6
C-Br	[CH2]C(C)CCN + [Br]	305.3
C-C	C[CH]CBr + [CH2]CN	358.6
C-C	[CH2]C(C)CBr + [CH2]N	346.8
C-N	[CH2]CC(C)CBr + [NH2]	360.0
C-H	[CH2]C(CBr)CCN + [H]	427.8
C-H	C[C](CBr)CCN + [H]	391.2
C-H	CC([CH]Br)CCN + [H]	415.2
C-H	CC([CH]CN)CBr + [H]	415.9
C-H	CC(CBr)C[CH]N + [H]	385.0
N-H	CC(CBr)CC[NH] + [H]	419.3

OC(O)CCl

bond	radicals formed	bond dissociation enthalpy (kJ/mol)
C-O	[OH] + O[CH]CCl	408.2
C-C	O[CH]O + [CH2]Cl	374.7
C-Cl	[CH2]C(O)O + [Cl]	356.9
O-H	[O]C(O)CCl + [H]	452.3
C-H	O[C](O)CCl + [H]	393.3
C-H	OC(O)[CH]Cl + [H]	417.2

OCC(O)CC1CCC1

bond	radicals formed	bond dissociation enthalpy (kJ/mol)
C-O	[OH] + [CH2]C(O)CC1CCC1	401.6
C-C	[CH2]O + O[CH]CC1CCC1	356.9
C-O	OC[CH]CC1CCC1 + [OH]	408.2
C-C	O[CH]CO + [CH2]C1CCC1	356.1
C-C	[CH2]C(O)CO + [CH]1CCC1	378.6
O-H	[O]CC(O)CC1CCC1 + [H]	443.2
C-H	O[CH]C(O)CC1CCC1 + [H]	401.1
C-H	OC[C](O)CC1CCC1 + [H]	393.8
O-H	[O]C(CO)CC1CCC1 + [H]	442.1
C-H	OCC(O)[CH]C1CCC1 + [H]	415.3
C-H	OCC(O)C[C]1CCC1 + [H]	407.9
C-H	OCC(O)CC1[CH]CC1 + [H]	419.7
C-H	OCC(O)CC1C[CH]C1 + [H]	418.9

SN1CCC(Br)CC1

bond	radicals formed	bond dissociation enthalpy (kJ/mol)
N-S	[SH] + BrC1CC[N]CC1	264.0
C-Br	SN1CC[CH]CC1 + [Br]	300.0
S-H	[S]N1CCC(Br)CC1 + [H]	296.9
C-H	SN1[CH]CC(Br)CC1 + [H]	392.2
C-H	SN1C[CH]C(Br)CC1 + [H]	412.6
C-H	SN1CC[C](Br)CC1 + [H]	408.8

Cn1ccc(C(N)=O)n1

bond	radicals formed	bond dissociation enthalpy (kJ/mol)
C-N	[CH3] + NC(=O)C1=N[N]C=C1	398.7
C-C	Cn1cc[c]n1 + N[C]=O	455.2
C-N	Cn1ccc([C]=O)n1 + [NH2]	426.3
C-H	[CH2]n1ccc(C(N)=O)n1 + [H]	394.7
C-H	Cn1[c]cc(C(N)=O)n1 + [H]	500.7
C-H	Cn1c[c]c(C(N)=O)n1 + [H]	511.7
N-H	Cn1ccc(C([NH])=O)n1 + [H]	481.4